Reaction thermochemistry, computed (isolated molecules, 298.15 K, machine-learned potential, ±0.03 eV)

| reaction | type | reaction enthalpy (eV) |
| --- | --- | --- |
| ONC1CC(Cl)CCCN1 + hydrogen chloride, Cl -> ONC1CCCCCN1 + chlorine, ClCl | reverse of the chlorination of a saturated carbon | 1.372 |
| ONC1CCCCC(Cl)N1 + hydrogen chloride, Cl -> ONC1CCCCCN1 + chlorine, ClCl | reverse of the chlorination of a saturated carbon | 1.470 |
| NCC(Cl)COO + hydrogen chloride, Cl -> NCCCOO + chlorine, ClCl | reverse of the chlorination of a saturated carbon | 1.315 |
| NCCCO + dimethyl sulfoxide, CS(C)=O -> NCCCOO + dimethyl sulfide, CSC | reverse of the oxidation of dimethyl sulfide by the hydroperoxide | 1.903 |
| NCCCO + water, O -> NCCCOO + hydrogen, [H][H] | reverse of the reduction of the hydroperoxide with hydrogen | 3.225 |
| CCCOO + methylamine, CN -> NCCCOO + methane, C | reverse of the exchange of groups with methane | -0.357 |
| NCCC=O + water, O -> NCCCOO | reverse of the loss of water from the hydroperoxide | 2.443 |
| CCCN + methyl hydroperoxide, COO -> NCCCOO + methane, C | reverse of the exchange of groups with methane | -0.405 |
| NCCC(Cl)OO + hydrogen chloride, Cl -> NCCCOO + chlorine, ClCl | reverse of the chlorination of a saturated carbon | 1.361 |
| NCCN + O=C(O)CC(F)(F)F -> NCCNC(=O)CC(F)(F)F + water, O | reverse of the hydrolysis of the C(=O)-N bond | -0.403 |
| NC(Cl)CNC(=O)CC(F)(F)F + hydrogen chloride, Cl -> NCCNC(=O)CC(F)(F)F + chlorine, ClCl | reverse of the chlorination of a saturated carbon | 1.492 |
| CCC(F)(F)F + NCCNC=O -> NCCNC(=O)CC(F)(F)F + methane, C | reverse of the exchange of groups with methane | -0.212 |
| ethylamine, CCN + CNC(=O)CC(F)(F)F -> NCCNC(=O)CC(F)(F)F + methane, C | reverse of the exchange of groups with methane | -0.275 |
| NCC(Cl)NC(=O)CC(F)(F)F + hydrogen chloride, Cl -> NCCNC(=O)CC(F)(F)F + chlorine, ClCl | reverse of the chlorination of a saturated carbon | 1.412 |